Vibrations, calculated (isolated molecules, harmonic)

**C=C/C=N/C(=O)CN(C)C, C7H12N2O**

Frequencies (harmonic, cm-1): 21, 35, 82, 124, 148, 168, 211, 253, 266, 342, 355, 377, 399, 443, 525, 623, 659, 739, 884, 894, 950, 960, 997, 1017, 1028, 1072, 1074, 1122, 1162, 1203, 1217, 1254, 1306, 1308, 1313, 1365, 1388, 1446, 1462, 1469, 1487, 1491, 1504, 1506, 1518, 1657, 1699, 1760, 2946, 2951, 2978, 3051, 3075, 3081, 3088, 3123, 3128, 3151, 3194, 3250
Zero-point energy: 486.3 kJ/mol
Entropy at 298.15 K (vibrations below 60 cm^-1 counted as 60): 441.3 J/(mol K)
Rotational constants (GHz): 2.042, 0.719, 0.620

**C=C/C=N\C(=O)CN(C)C, C7H12N2O**

Frequencies (harmonic, cm-1): 45, 45, 88, 124, 136, 182, 237, 254, 283, 329, 367, 382, 426, 460, 553, 614, 716, 756, 834, 893, 946, 956, 973, 999, 1018, 1065, 1072, 1124, 1148, 1196, 1203, 1246, 1305, 1309, 1319, 1383, 1395, 1446, 1466, 1470, 1491, 1494, 1506, 1509, 1521, 1657, 1708, 1758, 2950, 2955, 2983, 3081, 3082, 3108, 3108, 3129, 3132, 3149, 3203, 3248
Zero-point energy: 487.7 kJ/mol
Entropy at 298.15 K (vibrations below 60 cm^-1 counted as 60): 437.2 J/(mol K)
Rotational constants (GHz): 1.691, 0.961, 0.790

**C=C/C=N/C(=O)COc1ccccc1, C11H11NO2**

Frequencies (harmonic, cm-1): 23, 33, 57, 81, 128, 146, 174, 218, 265, 297, 347, 381, 421, 467, 517, 527, 574, 603, 622, 643, 705, 728, 768, 803, 839, 871, 905, 949, 963, 981, 997, 999, 1014, 1026, 1041, 1048, 1100, 1109, 1171, 1198, 1209, 1224, 1276, 1289, 1308, 1331, 1362, 1373, 1379, 1464, 1488, 1495, 1534, 1637, 1652, 1660, 1705, 1764, 3064, 3065, 3127, 3151, 3185, 3192, 3194, 3205, 3211, 3215, 3250
Zero-point energy: 518.8 kJ/mol
Entropy at 298.15 K (vibrations below 60 cm^-1 counted as 60): 474.2 J/(mol K)
Rotational constants (GHz): 0.815, 0.611, 0.443